## Calculated conformers of CC(C)(C)CSC(=O)CC1CCC1 (isolated molecules, atoms numbered as in the SMILES, hydrogens last, ±0.004 eV)

| conformer | shape | ΔE (eV) |
| --- | --- | --- |
| 1 | C1-C2-C5-S6 62°; C2-C5-S6-C7 -100°; C5-S6-C7-O8 -1°; S6-C7-C9-C10 -111°; C7-C9-C10-C11 70° | 0.000 |
| 2 | C1-C2-C5-S6 60°; C2-C5-S6-C7 -98°; C5-S6-C7-O8 -4°; S6-C7-C9-C10 -92°; C7-C9-C10-C11 -170° | 0.009 |
| 3 | C1-C2-C5-S6 -60°; C2-C5-S6-C7 -99°; C5-S6-C7-O8 -2°; S6-C7-C9-C10 -101°; C7-C9-C10-C11 60° | 0.037 |
| 4 | C1-C2-C5-S6 59°; C2-C5-S6-C7 99°; C5-S6-C7-O8 0°; S6-C7-C9-C10 103°; C7-C9-C10-C11 -57° | 0.037 |